A distorted molecule, calculated positions (Å), relaxed positions (Å), forces (kcal/mol/Å, ±0.2) and work on the way back, half of force times distance (kcal/mol). Atoms in the order of the SMILES, hydrogens last

# COC\C=C/C=C/C=C/[C@H]1CO1

{"atoms": ["C", "O", "C", "C", "C", "C", "C", "C", "C", "C", "C", "O", "H", "H", "H", "H", "H", "H", "H", "H", "H", "H", "H", "H", "H", "H"],
 "positions": [[0.199, 3.172, 2.569], [-0.526, 2.532, 3.597], [-0.924, 1.222, 3.231], [-1.992, 1.233, 2.181], [-1.933, 0.659, 0.967], [-0.822, -0.091, 0.418], [-0.852, -0.641, -0.813], [0.247, -1.39, -1.377], [0.217, -1.944, -2.599], [1.345, -2.703, -3.175], [2.542, -2.002, -3.475], [2.512, -2.831, -2.365], [-0.403, 3.294, 1.666], [1.099, 2.603, 2.314], [0.487, 4.148, 2.945], [-1.31, 0.772, 4.145], [-0.051, 0.644, 2.914], [-2.889, 1.779, 2.45], [-2.797, 0.755, 0.318], [0.073, -0.215, 1.015], [-1.745, -0.529, -1.42], [1.14, -1.516, -0.775], [-0.669, -1.852, -3.218], [1.084, -3.607, -3.713], [2.695, -0.979, -3.386], [3.218, -2.47, -4.336]],
 "relaxed_positions": [[0.199, 3.172, 2.569], [-0.526, 2.532, 3.597], [-0.924, 1.222, 3.231], [-1.992, 1.233, 2.181], [-1.933, 0.659, 0.967], [-0.822, -0.091, 0.418], [-0.852, -0.641, -0.813], [0.247, -1.39, -1.377], [0.217, -1.944, -2.599], [1.345, -2.703, -3.175], [2.603, -2.044, -3.553], [2.512, -2.831, -2.365], [-0.403, 3.294, 1.666], [1.099, 2.603, 2.314], [0.487, 4.148, 2.945], [-1.31, 0.772, 4.145], [-0.051, 0.644, 2.914], [-2.889, 1.779, 2.45], [-2.797, 0.755, 0.318], [0.073, -0.215, 1.015], [-1.745, -0.529, -1.42], [1.14, -1.516, -0.775], [-0.669, -1.852, -3.218], [1.084, -3.607, -3.713], [2.695, -0.979, -3.386], [3.218, -2.47, -4.336]],
 "forces": [[0.1, -0.1, 0.4], [0.0, 0.2, -0.1], [0.0, -0.2, 0.1], [-0.4, 0.0, 0.0], [0.3, 0.0, 0.3], [-0.1, -0.1, -0.7], [0.1, 0.9, 0.9], [-0.3, -0.5, -1.4], [-4.5, -3.3, 6.9], [-35.7, -8.3, 11.1], [78.4, -52.8, -94.0], [-4.1, -4.4, 28.2], [-0.1, 0.1, -0.3], [0.1, 0.0, 0.1], [0.0, 0.1, -0.1], [0.0, 0.0, -0.1], [-0.1, -0.1, -0.1], [0.2, -0.1, 0.1], [-0.1, 0.0, 0.0], [-0.1, 0.0, -0.1], [-0.1, 0.0, -0.2], [-0.3, -0.2, 0.2], [-0.1, 0.0, -0.4], [2.3, 2.6, -3.2], [-3.0, 39.4, 14.1], [-32.4, 26.6, 38.1]],
 "work": [[0.0], [0.0], [0.0], [0.0], [0.0], [0.0], [0.0], [0.0], [0.0], [0.0], [7.2], [0.0], [0.0], [0.0], [0.0], [0.0], [0.0], [0.0], [0.0], [0.0], [0.0], [0.0], [0.0], [0.0], [0.0], [0.0]]}

Sum of the work: 7.2 kcal/mol. Energy above the relaxed shape: 7.7 kcal/mol